Calculated positions (bohr), relaxed molecules. Atoms in no particular order

atom x y z
C1 4.664 -2.345 -2.487
C2 -3.559 -1.631 6.322
C3 0.242 0.396 -1.301
S4 3.685 0.494 -1.038
H5 3.967 -3.933 -1.391
H6 -2.861 -1.042 8.164
H7 -5.418 -0.770 6.019
C8 -0.425 2.644 -5.110
H9 6.716 -2.289 -2.473
H10 -1.081 4.617 -8.437
O11 4.572 2.570 -2.545
O12 4.304 0.399 1.606
C13 -0.846 -1.905 -0.117
N14 -1.758 -0.905 4.390
H15 3.951 -2.371 -4.413
H16 -1.563 1.136 -8.606
H17 0.123 4.259 -3.984
H18 -0.953 -3.492 -1.400
H19 -3.777 -3.673 6.331
H20 -1.082 2.441 6.282
H21 0.720 2.033 3.522
H22 -0.332 2.162 -0.407
C23 -1.696 -2.345 2.250
H24 -2.427 -4.229 2.573
C25 -1.141 1.756 4.345
O26 -0.398 0.360 -3.886
C27 -1.068 2.796 -7.528
H28 -2.554 2.870 3.315

Bonds of each atom but hydrogen, with their lengths:
C1: S4 3.334, H5 2.052, H9 2.053, H15 2.054
C2: H6 2.056, H7 2.071, N14 2.739, H19 2.054
C3: S4 3.454, C13 2.807, H22 2.061, O26 2.663
S4: C1 3.334, C3 3.454, O11 2.714, O12 2.717
C8: H17 2.044, O26 2.591, C27 2.507
O11: S4 2.714
O12: S4 2.717
C13: C3 2.807, H18 2.044, C23 2.553
N14: C2 2.739, C23 2.580, C25 2.732
C23: C13 2.553, N14 2.580, H24 2.046
C25: N14 2.732, H20 2.055, H21 2.054, H28 2.073
O26: C3 2.663, C8 2.591
C27: C8 2.507, H10 2.035, H16 2.040

Double bonds: S4=O11, S4=O12, C8=C27, C13=C23

SMILES: C=CO[C@@H](/C=C\N(C)C)S(C)(=O)=O

Atoms in the order of the SMILES: C27, C8, O26, C3, C13, C23, N14, C2, C25, S4, C1, O11, O12

atom x y z
C1 -1.550 2.504 1.458
C2 0.181 3.576 -0.613
H3 -1.403 -1.337 3.174
O4 2.922 -2.445 0.321
H5 5.067 0.394 -2.272
O6 4.221 2.006 -2.316
H7 -0.584 3.175 -2.483
H8 -0.998 3.247 3.301
H9 -3.409 -5.960 -2.213
S10 -3.069 -1.698 -1.048
H11 -3.533 2.965 1.164
H12 -0.241 -5.263 -1.331
C13 1.650 -0.554 0.507
H14 -2.596 -5.715 1.030
C15 -1.068 -0.354 1.398
C16 2.587 2.059 -0.238
H17 0.476 5.601 -0.439
H18 3.562 2.787 1.452
C19 -2.217 -4.983 -0.853

Bonds of each atom but hydrogen, with their lengths:
C1: C2 2.904, H8 2.062, H11 2.057, C15 2.899
C2: C1 2.904, H7 2.060, C16 2.869, H17 2.054
O4: C13 2.287
O6: H5 1.821, C16 2.644
S10: C15 3.434, C19 3.399
C13: O4 2.287, C15 2.867, C16 2.874
C15: C1 2.899, H3 2.057, S10 3.434, C13 2.867
C16: C2 2.869, O6 2.644, C13 2.874, H18 2.082
C19: H9 2.055, S10 3.399, H12 2.052, H14 2.056

Double bond: O4=C13

SMILES: CS[C@@H]1CC[C@H](O)C1=O

Atoms in the order of the SMILES: C19, S10, C15, C1, C2, C16, O6, C13, O4